Proton affinities (computed, gas phase, 298.15 K, ±0.02 eV)

**O[SiH2]CC(F)(F)F**

| ion formed | atom | proton affinity (eV) |
| --- | --- | --- |
| [OH2+][SiH2]CC(F)(F)F | O | 7.767 |

**CP(C)CC(=N)[SiH3]**

| ion formed | atom | proton affinity (eV) |
| --- | --- | --- |
| C[PH+](C)CC(=N)[SiH3] | P | 10.113 |
| CP(C)CC(=[NH2+])[SiH3] | N | 9.842 |

**N#CC1C=CNC=C1**

| ion formed | atom | proton affinity (eV) |
| --- | --- | --- |
| [NH+]#CC1C=CNC=C1 | N | 8.609 |
| N#CC1C=C[NH2+]C=C1 | N | 8.459 |

**NCc1ccc(F)cn1**

| ion formed | atom | proton affinity (eV) |
| --- | --- | --- |
| NCc1ccc(F)c[nH+]1 | N | 9.900 |
| [NH3+]Cc1ccc(F)cn1 | N | 9.737 |

**Cn1cncc1[N+](=O)[O-]**

| ion formed | atom | proton affinity (eV) |
| --- | --- | --- |
| Cn1c[nH+]cc1[N+](=O)[O-] | N | 9.292 |